One bond to hydrogen stretched or pressed: computed positions (Å) and forces (eV/Å, ±0.009); atoms in the order of the SMILES, hydrogens last

molecule,bond,relaxed length (Å),length (Å),"force on H, away from its neighbour (eV/Å)",energy above the relaxed shape (eV)
C=C[C@@H](N/C=C\CCl)c1cccs1,C3–H17,1.095,1.313,-3.701,0.499

**C=C[C@@H](N/C=C\CCl)c1cccs1**

25
positions, forces
C -2.069 -0.718 -2.214 0.027 0.040 0.019
C -2.158 -0.737 -0.887 -0.093 0.113 0.162
C -1.329 0.098 0.055 -1.876 1.355 1.929
N -0.535 -0.815 0.864 -0.200 0.237 0.095
C 0.129 -0.317 1.966 0.010 0.036 0.015
C 1.135 -0.938 2.601 0.008 0.007 0.005
C 1.639 -2.263 2.173 0.010 -0.036 0.006
Cl 2.531 -2.199 0.581 -0.003 0.004 -0.002
C -0.486 1.143 -0.632 -0.193 0.055 0.170
C 0.852 1.096 -0.903 0.039 -0.043 0.021
C 1.319 2.256 -1.583 -0.011 -0.012 -0.001
C 0.327 3.164 -1.808 -0.045 -0.026 0.020
S -1.178 2.613 -1.199 0.013 0.010 -0.009
H -2.684 -1.370 -2.817 0.002 -0.012 0.002
H -1.389 -0.051 -2.727 -0.002 0.007 -0.005
H -2.843 -1.417 -0.395 0.008 -0.014 0.003
H -2.151 0.704 0.880 2.314 -1.705 -2.332
H -0.007 -1.476 0.313 -0.017 -0.021 -0.051
H -0.237 0.639 2.322 -0.005 -0.027 -0.020
H 1.594 -0.454 3.449 -0.002 -0.005 -0.007
H 2.345 -2.686 2.877 -0.006 0.008 -0.009
H 0.834 -2.974 1.997 0.004 0.004 0.001
H 1.485 0.269 -0.612 -0.003 0.015 0.001
H 2.344 2.409 -1.881 0.018 0.000 -0.004
H 0.397 4.124 -2.289 0.002 0.008 -0.010